Bond strengths (calculated, isolated molecules, 298.15 K, from a machine-learned potential, ±0.02 eV):

FC(F)(F)c1ccc(-c2ncccn2)cc1:

bond,radicals formed,bond dissociation enthalpy (eV)
C-F,fluorine atom ([F]) + F[C](F)c1ccc(-c2ncccn2)cc1,5.095
C-C,F[C](F)F + [c]1ccc(-c2ncccn2)cc1,4.797
C-C,FC(F)(F)c1cc[c]cc1 + [c]1ncccn1,5.117
C-H,FC(F)(F)c1[c]cc(-c2ncccn2)cc1 + hydrogen atom ([H]),4.949
C-H,FC(F)(F)c1c[c]c(-c2ncccn2)cc1 + hydrogen atom ([H]),4.967
C-H,FC(F)(F)c1ccc(-c2n[c]ccn2)cc1 + hydrogen atom ([H]),4.615
C-H,FC(F)(F)c1ccc(-c2nc[c]cn2)cc1 + hydrogen atom ([H]),4.987

C#CCC=NCC#N:

bond,radicals formed,bond dissociation enthalpy (eV)
C-C,[C]#C + [CH2]C=NCC#N,4.906
C-C,C#C[CH2] + [CH]=NCC#N,3.451
C-N,C#CCC=[N] + [CH2]C#N,2.844
C-C,C#CCC=N[CH2] + [C]#N,4.578
C-H,[C]#CCC=NCC#N + hydrogen atom ([H]),5.798
C-H,C#C[CH]C=NCC#N + hydrogen atom ([H]),3.518
C-H,C#CC[C]=NCC#N + hydrogen atom ([H]),4.314
C-H,C#CCC=N[CH]C#N + hydrogen atom ([H]),3.618

CC(=O)ON1CCC(N(C)C)CC1:

bond,radicals formed,bond dissociation enthalpy (eV)
C-C,methyl radical ([CH3]) + CN(C)C1CCN(O[C]=O)CC1,3.953
C-O,acetyl radical (C[C]=O) + CN(C)C1CCN([O])CC1,2.850
N-O,CC([O])=O + CN(C)C1CC[N]CC1,2.360
C-N,CC(=O)ON1CC[CH]CC1 + C[N]C,3.345
C-N,C[N]C1CCN(OC(C)=O)CC1 + methyl radical ([CH3]),3.311
C-H,[CH2]C(=O)ON1CCC(N(C)C)CC1 + hydrogen atom ([H]),4.235
C-H,CC(=O)ON1[CH]CC(N(C)C)CC1 + hydrogen atom ([H]),4.095
C-H,CC(=O)ON1C[CH]C(N(C)C)CC1 + hydrogen atom ([H]),4.345
C-H,CC(=O)ON1CC[C](N(C)C)CC1 + hydrogen atom ([H]),3.982
C-H,[CH2]N(C)C1CCN(OC(C)=O)CC1 + hydrogen atom ([H]),3.964

CC(=O)NC1CC(N(C)C)CO1:

bond,radicals formed,bond dissociation enthalpy (eV)
C-C,methyl radical ([CH3]) + CN(C)C1COC(N[C]=O)C1,3.820
C-N,acetyl radical (C[C]=O) + CN(C)C1COC([NH])C1,4.140
C-N,CC([NH])=O + CN(C)C1C[CH]OC1,4.094
C-N,CC(=O)NC1C[CH]CO1 + C[N]C,3.395
C-N,C[N]C1COC(NC(C)=O)C1 + methyl radical ([CH3]),3.311
C-H,[CH2]C(=O)NC1CC(N(C)C)CO1 + hydrogen atom ([H]),4.301
N-H,CC(=O)[N]C1CC(N(C)C)CO1 + hydrogen atom ([H]),4.687
C-H,CC(=O)N[C]1CC(N(C)C)CO1 + hydrogen atom ([H]),4.021
C-H,CC(=O)NC1[CH]C(N(C)C)CO1 + hydrogen atom ([H]),4.386
C-H,CC(=O)NC1C[C](N(C)C)CO1 + hydrogen atom ([H]),3.983
C-H,[CH2]N(C)C1COC(NC(C)=O)C1 + hydrogen atom ([H]),4.048
C-H,CC(=O)NC1CC(N(C)C)[CH]O1 + hydrogen atom ([H]),4.123

CC(C)CC(=O)Nc1cccc(N(C)C)c1:

bond,radicals formed,bond dissociation enthalpy (eV)
C-C,methyl radical ([CH3]) + C[CH]CC(=O)Nc1cccc(N(C)C)c1,3.822
C-C,isopropyl radical (C[CH]C) + [CH2]C(=O)Nc1cccc(N(C)C)c1,3.666
C-C,[CH2]C(C)C + CN(C)c1cccc(N[C]=O)c1,3.807
C-N,CC(C)C[C]=O + CN(C)c1cccc([NH])c1,3.652
C-N,CC(C)CC([NH])=O + CN(C)c1c[c]ccc1,4.805
C-N,CC(C)CC(=O)Nc1c[c]ccc1 + C[N]C,4.132
C-N,C[N]c1cccc(NC(=O)CC(C)C)c1 + methyl radical ([CH3]),3.048
C-H,[CH2]C(C)CC(=O)Nc1cccc(N(C)C)c1 + hydrogen atom ([H]),4.408
C-H,C[C](C)CC(=O)Nc1cccc(N(C)C)c1 + hydrogen atom ([H]),4.190
C-H,CC(C)[CH]C(=O)Nc1cccc(N(C)C)c1 + hydrogen atom ([H]),4.079
N-H,CC(C)CC(=O)[N]c1cccc(N(C)C)c1 + hydrogen atom ([H]),4.291
C-H,CC(C)CC(=O)Nc1[c]ccc(N(C)C)c1 + hydrogen atom ([H]),4.951
C-H,CC(C)CC(=O)Nc1c[c]cc(N(C)C)c1 + hydrogen atom ([H]),4.874
C-H,CC(C)CC(=O)Nc1cc[c]c(N(C)C)c1 + hydrogen atom ([H]),4.857
C-H,[CH2]N(C)c1cccc(NC(=O)CC(C)C)c1 + hydrogen atom ([H]),3.906
C-H,CC(C)CC(=O)Nc1[c]c(N(C)C)ccc1 + hydrogen atom ([H]),4.824

COC(=O)c1nc(S(C)(=O)=O)co1:

bond,radicals formed,bond dissociation enthalpy (eV)
C-O,methyl radical ([CH3]) + CS(=O)(=O)c1coc(C([O])=O)n1,3.939
C-O,methoxy radical (C[O]) + CS(=O)(=O)c1coc([C]=O)n1,4.400
C-C,CO[C]=O + CS(=O)(=O)c1co[c]n1,4.732
C-S,COC(=O)c1n[c]co1 + C[S](=O)=O,3.705
C-S,COC(=O)c1nc([S](=O)=O)co1 + methyl radical ([CH3]),3.228
C-H,[CH2]OC(=O)c1nc(S(C)(=O)=O)co1 + hydrogen atom ([H]),4.329
C-H,[CH2]S(=O)(=O)c1coc(C(=O)OC)n1 + hydrogen atom ([H]),4.551
C-H,COC(=O)c1nc(S(C)(=O)=O)[c]o1 + hydrogen atom ([H]),5.368

O=C1CC(CO)CCN1C1CC1:

bond,radicals formed,bond dissociation enthalpy (eV)
C-C,O=C1C[CH]CCN1C1CC1 + [CH2]O,3.737
C-O,[CH2]C1CCN(C2CC2)C(=O)C1 + hydroxyl radical ([OH]),4.116
C-N,O=C1CC(CO)CC[N]1 + [CH]1CC1,4.378
C-H,O=C1[CH]C(CO)CCN1C1CC1 + hydrogen atom ([H]),4.075
C-H,O=C1C[C](CO)CCN1C1CC1 + hydrogen atom ([H]),4.246
C-H,O=C1CC([CH]O)CCN1C1CC1 + hydrogen atom ([H]),4.136
O-H,[O]CC1CCN(C2CC2)C(=O)C1 + hydrogen atom ([H]),4.548
C-H,O=C1CC(CO)[CH]CN1C1CC1 + hydrogen atom ([H]),4.357
C-H,O=C1CC(CO)C[CH]N1C1CC1 + hydrogen atom ([H]),3.970
C-H,O=C1CC(CO)CCN1[C]1CC1 + hydrogen atom ([H]),4.417
C-H,O=C1CC(CO)CCN1C1[CH]C1 + hydrogen atom ([H]),4.750

NC(=O)C1=CC1c1ccc(N)cc1:

bond,radicals formed,bond dissociation enthalpy (eV)
C-N,amino radical ([NH2]) + Nc1ccc(C2C=C2[C]=O)cc1,4.047
C-C,N[C]=O + Nc1ccc(C2[C]=C2)cc1,4.054
C-C,NC(=O)C1=C[CH]1 + Nc1cc[c]cc1,4.613
C-N,NC(=O)C1=CC1c1cc[c]cc1 + amino radical ([NH2]),4.517
N-H,[NH]C(=O)C1=CC1c1ccc(N)cc1 + hydrogen atom ([H]),4.940
C-H,NC(=O)C1=[C]C1c1ccc(N)cc1 + hydrogen atom ([H]),4.572
C-H,NC(=O)C1=C[C]1c1ccc(N)cc1 + hydrogen atom ([H]),3.836
C-H,NC(=O)C1=CC1c1[c]cc(N)cc1 + hydrogen atom ([H]),4.887
C-H,NC(=O)C1=CC1c1c[c]c(N)cc1 + hydrogen atom ([H]),4.901
N-H,[NH]c1ccc(C2C=C2C(N)=O)cc1 + hydrogen atom ([H]),3.893